Computed electron affinities of radicals (isolated molecules, 298.15 K, ±0.02 eV):

{"radical": "CC1C[C](C#N)C(=O)O1", "anion": "CC1C[C-](C#N)C(=O)O1", "electron_affinity_ev": 2.785}
{"radical": "C[C]1CC(C#N)OC1=O", "anion": "C[C-]1CC(C#N)OC1=O", "electron_affinity_ev": 2.154}
{"radical": "CC1C[C](C#N)OC1=O", "anion": "CC1C[C-](C#N)OC1=O", "electron_affinity_ev": 1.787}
{"radical": "CC1C[C](C(=O)O)C(=O)O1", "anion": "CC1C[C-](C(=O)O)C(=O)O1", "electron_affinity_ev": 3.021}
{"radical": "CC1CC(C([O])=O)C(=O)O1", "anion": "CC1CC(C(=O)[O-])C(=O)O1", "electron_affinity_ev": 3.972}
{"radical": "C[C]1CC(C(=O)O)OC1=O", "anion": "C[C-]1CC(C(=O)O)OC1=O", "electron_affinity_ev": 2.242}
{"radical": "CC1C[C](C(=O)O)OC1=O", "anion": "CC1C[C-](C(=O)O)OC1=O", "electron_affinity_ev": 1.833}
{"radical": "CC1CC(C([O])=O)OC1=O", "anion": "CC1CC(C(=O)[O-])OC1=O", "electron_affinity_ev": 4.071}
{"radical": "CC1C[C](C(C)(C)C)C(=O)O1", "anion": "CC1C[C-](C(C)(C)C)C(=O)O1", "electron_affinity_ev": 1.668}
{"radical": "C[C]1CC(C(C)(C)C)OC1=O", "anion": "C[C-]1CC(C(C)(C)C)OC1=O", "electron_affinity_ev": 1.576}
{"radical": "C[C]1CC(C(N)=O)OC1=O", "anion": "C[C-]1CC(C(N)=O)OC1=O", "electron_affinity_ev": 1.936}
{"radical": "CC1C[C](C(N)=O)OC1=O", "anion": "CC1C[C-](C(N)=O)OC1=O", "electron_affinity_ev": 1.602}
{"radical": "CC1CC(C([NH])=O)OC1=O", "anion": "CC1CC(C([NH-])=O)OC1=O", "electron_affinity_ev": 3.466}
{"radical": "C[C]1CC(C2CC2)OC1=O", "anion": "C[C-]1CC(C2CC2)OC1=O", "electron_affinity_ev": 1.584}
{"radical": "C[C]1CC(C=O)OC1=O", "anion": "C[C-]1CC(C=O)OC1=O", "electron_affinity_ev": 1.972}
{"radical": "CC1C[C](C=O)OC1=O", "anion": "CC1C[C-](C=O)OC1=O", "electron_affinity_ev": 1.887}
{"radical": "CC1C[C](CN)C(=O)O1", "anion": "CC1C[C-](CN)C(=O)O1", "electron_affinity_ev": 1.773}
{"radical": "CC1CC(C[NH])C(=O)O1", "anion": "CC1CC(C[NH-])C(=O)O1", "electron_affinity_ev": 1.293}
{"radical": "C[C]1CC(Cl)OC1=O", "anion": "C[C-]1CC(Cl)OC1=O", "electron_affinity_ev": 2.017}
{"radical": "C[C]1CC(S(C)(=O)=O)OC1=O", "anion": "C[C-]1CC(S(C)(=O)=O)OC1=O", "electron_affinity_ev": 2.212}
{"radical": "CC1C[C](S(C)(=O)=O)OC1=O", "anion": "CC1C[C-](S(C)(=O)=O)OC1=O", "electron_affinity_ev": 2.205}
{"radical": "[CH2]S(=O)(=O)C1CC(C)C(=O)O1", "anion": "[CH2-]S(=O)(=O)C1CC(C)C(=O)O1", "electron_affinity_ev": 2.699}